Conformers, computed (isolated molecules, atoms numbered as in the SMILES, hydrogens last, from a machine-learned potential, ±0.4 kJ/mol)

C[Si](C)(C)/C=C\C(=O)COC(F)(F)F

conformer	shape	energy above the lowest (kJ/mol)
1	C1-Si2-C5-C6 -56°; C5-C6-C7-O8 -10°; C6-C7-C9-O10 -27°; C7-C9-O10-C11 -86°; C9-O10-C11-F12 -66°	0.0
2	C1-Si2-C5-C6 176°; C5-C6-C7-O8 5°; C6-C7-C9-O10 16°; C7-C9-O10-C11 -175°; C9-O10-C11-F12 -178°	0.1
3	C1-Si2-C5-C6 -168°; C5-C6-C7-O8 -15°; C6-C7-C9-O10 -26°; C7-C9-O10-C11 -87°; C9-O10-C11-F12 173°	0.3
4	C1-Si2-C5-C6 180°; C5-C6-C7-O8 1°; C6-C7-C9-O10 -179°; C7-C9-O10-C11 -96°; C9-O10-C11-F12 -68°	3.1
5	C1-Si2-C5-C6 -175°; C5-C6-C7-O8 -7°; C6-C7-C9-O10 179°; C7-C9-O10-C11 95°; C9-O10-C11-F12 68°	3.2

O=C[C@H]1CCC[C@@H](C(=O)O)N1

conformer	shape	energy above the lowest (kJ/mol)
1	O1-C2-C3-C4 -135°; C6-C7-C8-O9 140°; C7-C8-O10-H21 -177°; C2 on C3 equatorial; C8 on C7 equatorial	0.0
2	O1-C2-C3-C4 -137°; C6-C7-C8-O9 -83°; C7-C8-O10-H21 4°; C2 on C3 equatorial; C8 on C7 equatorial; hydrogen bond O10-H···N11 2.01 Å	0.2
3	O1-C2-C3-C4 -138°; C6-C7-C8-O9 -17°; C7-C8-O10-H21 179°; C2 on C3 equatorial; C8 on C7 equatorial	0.6
4	O1-C2-C3-C4 97°; C6-C7-C8-O9 -17°; C7-C8-O10-H21 179°; C2 on C3 equatorial; C8 on C7 equatorial	3.1

CN[C@H]1CC[C@H](OC(F)(F)F)[C@H]1OCC[Si](C)(C)C

conformer	shape	energy above the lowest (kJ/mol)
1	C1-N2-C3-C4 81°; C5-C6-O7-C8 92°; C6-O7-C8-F9 66°; C6-C12-O13-C14 -71°; C12-O13-C14-C15 -172°	0.0
2	C1-N2-C3-C4 80°; C5-C6-O7-C8 92°; C6-O7-C8-F9 -175°; C6-C12-O13-C14 -71°; C12-O13-C14-C15 -177°	1.8
3	C1-N2-C3-C4 60°; C5-C6-O7-C8 101°; C6-O7-C8-F9 -176°; C6-C12-O13-C14 -87°; C12-O13-C14-C15 -179°	5.1
4	C1-N2-C3-C4 81°; C5-C6-O7-C8 94°; C6-O7-C8-F9 -175°; C6-C12-O13-C14 -127°; C12-O13-C14-C15 76°	7.9
5	C1-N2-C3-C4 82°; C5-C6-O7-C8 91°; C6-O7-C8-F9 -176°; C6-C12-O13-C14 -141°; C12-O13-C14-C15 -72°	8.1

CN[C@H]1CC[C@@H](OC(F)(F)F)[C@H]1OCC[Si](C)(C)C

conformer	shape	energy above the lowest (kJ/mol)
1	C1-N2-C3-C4 179°; C5-C6-O7-C8 -90°; C6-O7-C8-F9 177°; C6-C12-O13-C14 -97°; C12-O13-C14-C15 -173°	0.0
2	C1-N2-C3-C4 176°; C5-C6-O7-C8 -145°; C6-O7-C8-F9 -56°; C6-C12-O13-C14 -98°; C12-O13-C14-C15 173°	0.6
3	C1-N2-C3-C4 174°; C5-C6-O7-C8 -88°; C6-O7-C8-F9 -63°; C6-C12-O13-C14 -96°; C12-O13-C14-C15 -82°	8.3
4	C1-N2-C3-C4 163°; C5-C6-O7-C8 -156°; C6-O7-C8-F9 62°; C6-C12-O13-C14 -158°; C12-O13-C14-C15 179°	8.8
5	C1-N2-C3-C4 62°; C5-C6-O7-C8 -145°; C6-O7-C8-F9 65°; C6-C12-O13-C14 -97°; C12-O13-C14-C15 172°	10.5

CN[C@H]1CC[C@@H](OC(F)(F)F)[C@@H]1OCC[Si](C)(C)C

conformer	shape	energy above the lowest (kJ/mol)
1	C1-N2-C3-C4 72°; C5-C6-O7-C8 -93°; C6-O7-C8-F9 55°; C6-C12-O13-C14 73°; C12-O13-C14-C15 177°	0.0
2	C1-N2-C3-C4 79°; C5-C6-O7-C8 -95°; C6-O7-C8-F9 56°; C6-C12-O13-C14 165°; C12-O13-C14-C15 -174°	2.0
3	C1-N2-C3-C4 79°; C5-C6-O7-C8 -98°; C6-O7-C8-F9 176°; C6-C12-O13-C14 168°; C12-O13-C14-C15 -175°	4.1
4	C1-N2-C3-C4 78°; C5-C6-O7-C8 -89°; C6-O7-C8-F9 57°; C6-C12-O13-C14 70°; C12-O13-C14-C15 -179°	5.9